**Calculated conformers (isolated molecules, atoms numbered as in the SMILES, hydrogens last, ±0.4 kJ/mol)**

C[Si](C)(C)CCN1CCCSC1

conformer: shape | energy above the lowest (kJ/mol)
- 1: C1-Si2-C5-C6 -159°; Si2-C5-C6-N7 -51°; C5-C6-N7-C8 168°; C6 on N7 equatorial | 0.0
- 2: C1-Si2-C5-C6 -160°; Si2-C5-C6-N7 -52°; C5-C6-N7-C8 -70°; C6 on N7 equatorial | 1.7
- 3: C1-Si2-C5-C6 -178°; Si2-C5-C6-N7 173°; C5-C6-N7-C8 -169°; C6 on N7 equatorial | 7.6
- 4: C1-Si2-C5-C6 -178°; Si2-C5-C6-N7 171°; C5-C6-N7-C8 70°; C6 on N7 equatorial | 8.1

OC[C@@H]([C@@H]1C[C@@]2(O)C[C@@H](O)[C@@]2(CNc2cc[nH]c2)CO1)C(F)(F)F

- 1: H25-O1-C2-C3 70°; O1-C2-C3-C4 151°; C2-C3-C4-C5 174°; C5-C6-O7-H32 -66°; C8-C9-O10-H36 -83° | 0.0
- 2: H25-O1-C2-C3 80°; O1-C2-C3-C4 60°; C2-C3-C4-C5 -174°; C5-C6-O7-H32 -59°; C8-C9-O10-H36 -164° | 6.5
- 3: H25-O1-C2-C3 -67°; O1-C2-C3-C4 -49°; C2-C3-C4-C5 -41°; C5-C6-O7-H32 67°; C8-C9-O10-H36 176°; C3 on C4 equatorial; O7 on C6 equatorial; C8 on C6 axial; C9 on C11 axial; C12 on C11 axial | 8.4
- 4: H25-O1-C2-C3 -47°; O1-C2-C3-C4 80°; C2-C3-C4-C5 75°; C5-C6-O7-H32 66°; C8-C9-O10-H36 53°; hydrogen bond O1-H···O20 2.08 Å; hydrogen bond O10-H···O20 2.17 Å; hydrogen bond N13-H···O7 2.23 Å | 12.4
- 5: H25-O1-C2-C3 64°; O1-C2-C3-C4 158°; C2-C3-C4-C5 60°; C5-C6-O7-H32 67°; C8-C9-O10-H36 54°; hydrogen bond O10-H···O20 2.16 Å; hydrogen bond N13-H···O7 2.21 Å | 16.7

OC[C@@H]([C@@H]1C[C@@]2(O)C[C@H](O)[C@@]2(CNc2cc[nH]c2)CO1)C(F)(F)F

- 1: H25-O1-C2-C3 105°; O1-C2-C3-C4 -75°; C2-C3-C4-C5 62°; C5-C6-O7-H32 -56°; C8-C9-O10-H36 -42°; C3 on C4 equatorial; O7 on C6 equatorial; C8 on C6 axial; C9 on C11 axial; C12 on C11 axial; hydrogen bond O10-H···O7 2.20 Å | 0.0
- 2: H25-O1-C2-C3 -177°; O1-C2-C3-C4 83°; C2-C3-C4-C5 -40°; C5-C6-O7-H32 174°; C8-C9-O10-H36 -151°; C3 on C4 equatorial; O7 on C6 equatorial; C8 on C6 axial; C9 on C11 axial; C12 on C11 axial; hydrogen bond O7-H···O10 2.14 Å | 9.6
- 3: H25-O1-C2-C3 -170°; O1-C2-C3-C4 -53°; C2-C3-C4-C5 -52°; C5-C6-O7-H32 -172°; C8-C9-O10-H36 87°; hydrogen bond N13-H···O10 2.16 Å | 12.2
- 4: H25-O1-C2-C3 178°; O1-C2-C3-C4 159°; C2-C3-C4-C5 56°; C5-C6-O7-H32 54°; C8-C9-O10-H36 -59°; hydrogen bond N13-H···O7 2.12 Å | 12.8
- 5: H25-O1-C2-C3 80°; O1-C2-C3-C4 66°; C2-C3-C4-C5 -159°; C5-C6-O7-H32 -56°; C8-C9-O10-H36 -44°; C3 on C4 equatorial; O7 on C6 equatorial; C8 on C6 axial; C9 on C11 axial; C12 on C11 axial; hydrogen bond O10-H···O7 2.22 Å | 14.5

OC[C@@H]([C@@H]1C[C@]2(O)C[C@@H](O)[C@@]2(CNc2cc[nH]c2)CO1)C(F)(F)F

- 1: H25-O1-C2-C3 -38°; O1-C2-C3-C4 78°; C2-C3-C4-C5 71°; C5-C6-O7-H32 -74°; C8-C9-O10-H36 50°; C3 on C4 equatorial; O7 on C6 axial; C8 on C6 equatorial; C9 on C11 equatorial; C12 on C11 axial; hydrogen bond O1-H···O20 1.96 Å; hydrogen bond O10-H···O7 1.99 Å; hydrogen bond N13-H···O20 2.17 Å | 0.0
- 2: H25-O1-C2-C3 53°; O1-C2-C3-C4 -76°; C2-C3-C4-C5 178°; C5-C6-O7-H32 174°; C8-C9-O10-H36 175°; C3 on C4 equatorial; O7 on C6 axial; C8 on C6 equatorial; C9 on C11 equatorial; C12 on C11 axial; hydrogen bond O1-H···O20 1.95 Å; hydrogen bond O7-H···O10 1.96 Å | 1.8
- 3: H25-O1-C2-C3 -72°; O1-C2-C3-C4 44°; C2-C3-C4-C5 169°; C5-C6-O7-H32 174°; C8-C9-O10-H36 176°; C3 on C4 equatorial; O7 on C6 axial; C8 on C6 equatorial; C9 on C11 equatorial; C12 on C11 axial; hydrogen bond O1-H···O20 2.22 Å; hydrogen bond O7-H···O10 1.95 Å | 2.1
- 4: H25-O1-C2-C3 -67°; O1-C2-C3-C4 -59°; C2-C3-C4-C5 71°; C5-C6-O7-H32 174°; C8-C9-O10-H36 170°; C3 on C4 equatorial; O7 on C6 axial; C8 on C6 equatorial; C9 on C11 equatorial; C12 on C11 axial; hydrogen bond O7-H···O10 1.97 Å | 4.8
- 5: H25-O1-C2-C3 83°; O1-C2-C3-C4 -59°; C2-C3-C4-C5 73°; C5-C6-O7-H32 35°; C8-C9-O10-H36 44°; C3 on C4 equatorial; O7 on C6 axial; C8 on C6 equatorial; C9 on C11 equatorial; C12 on C11 axial; hydrogen bond O10-H···O7 1.98 Å; hydrogen bond N13-H···O20 2.10 Å | 5.2